Calculated reaction enthalpies from bond strengths (gas phase, 298.15 K, bond dissociation enthalpies in kJ/mol, from a machine-learned potential, ±1.9 kJ/mol):

C=CC=N[N+](=O)[O-] + ammonia (N) -> C=CC=NN + O=[NH+][O-]
Broken: N-N in C=CC=N[N+](=O)[O-] 155.0, N-H in ammonia (N) 448.6
Formed: N-N in C=CC=NN 268.0, N-H in O=[NH+][O-] 294.5
ΔH = 603.6 - 562.5 = 41.1 kJ/mol